Effects of one substituent (calculated, gas phase, 298.15 K, machine-learned potential, ±0.4 kcal/mol)

Bond dissociation enthalpy:

substituent,molecule,product,bond dissociation enthalpy (kcal/mol)
2-thienyl,BrCCc1cccs1,BrC[CH]c1cccs1 + [H],83.8
aminomethyl,NCCCBr,NC[CH]CBr + [H],96.7
chloromethyl,ClCCCBr,ClC[CH]CBr + [H],97.5
carboxymethyl,O=C(O)CCCBr,O=C(O)C[CH]CBr + [H],97.5
difluoromethyl,FC(F)CCBr,FC(F)[CH]CBr + [H],99.8

Exchange of bromine for chlorine with Cl:

substituent,molecule,product,reaction enthalpy (kcal/mol)
methylsulfonyl,CS(=O)(=O)C(Br)CC(F)F,CS(=O)(=O)C(Cl)CC(F)F + Br,1.5
H,FC(F)CCBr,FC(F)CCCl + Br,2.1
carboxymethyl,O=C(O)CC(Br)CC(F)F,O=C(O)CC(Cl)CC(F)F + Br,2.4
dimethylphosphino,CP(C)C(Br)CC(F)F,CP(C)C(Cl)CC(F)F + Br,2.5
methoxycarbonyl,COC(=O)C(Br)CC(F)F,COC(=O)C(Cl)CC(F)F + Br,2.5

Oxime formation with NO:

substituent,molecule,product,reaction enthalpy (kcal/mol)
mercapto,O=C(CS)Cc1ccccc1,ON=C(CS)Cc1ccccc1 + O,-11.8
methylthio,CSCC(=O)Cc1ccccc1,CSCC(Cc1ccccc1)=NO + O,-11.5
methyl,CCC(=O)Cc1ccccc1,CCC(Cc1ccccc1)=NO + O,-10.6
isopropyl,CC(C)CC(=O)Cc1ccccc1,CC(C)CC(Cc1ccccc1)=NO + O,-10.5
ethyl,CCCC(=O)Cc1ccccc1,CCCC(Cc1ccccc1)=NO + O,-10.1